**Calculated bonds broken and formed (gas phase, 298.15 K, bond dissociation enthalpies in kJ/mol, ±1.9 kJ/mol)**

C#CCC1CC1=O + F (hydrogen fluoride) → O=C1CC1CF + C#C (acetylene): ΔH 64 kJ/mol
  broken: C-C in C#CCC1CC1=O 507, F-H in F (hydrogen fluoride) 570
  formed: C-F in O=C1CC1CF 456, C-H in C#C (acetylene) 557

CC(C)C1CC1=O + O (water) → CC(C)(O)C1CC1=O + [H][H] (hydrogen): ΔH 67 kJ/mol
  broken: C-H in CC(C)C1CC1=O 398, O-H in O (water) 496
  formed: C-O in CC(C)(O)C1CC1=O 392, H-H in [H][H] (hydrogen) 435